Enthalpies of isomers (computed, isolated molecules, 298.15 K, ±0.017 eV)

**C16H25F3N2O3**

isomer: enthalpy above the lowest of these (eV)
C=C[C@]12CC[C@H](OC(F)(F)F)CCC[C@@H]1[C@@H](N(C)C)[C@H](C(N)=O)O2: 0.000
C=C[C@]12CC[C@H](OC(F)(F)F)CCC[C@H]1[C@@H](N(C)C)[C@H](C(N)=O)O2: 0.139
C=C[C@]12CC[C@H](OC(F)(F)F)CCC[C@H]1[C@@H](N(C)C)[C@@H](C(N)=O)O2: 0.149
C=C[C@]12CC[C@H](OC(F)(F)F)CCC[C@@H]1[C@H](N(C)C)[C@H](C(N)=O)O2: 0.285

**C7H11NO2**

CC(=O)[C@H]1CCNC(=O)C1: 0.000
NC(=O)CC(=O)C1CCC1: 0.719
C=CCCC(=N)CC(=O)O: 0.836
CCC(=O)/N=C/CC(C)=O: 0.858
N=C(CC(=O)O)CC1CC1: 1.098
O=C(O)[C@H]1N[C@@H]1C1CCC1: 1.694
C=CCCC(=N)OCC=O: 1.839
C=C/C=N/C(=O)CCOC: 1.998
CO/C=C/C=N/CC(C)=O: 2.043
C=C(CO/C=C\N)C(C)=O: 2.067
COC(=O)CC#CCCN: 2.119
C#C[C@H]1CC[C@H](NO)OC1: 3.988